Computed conformers (isolated molecules, atoms numbered as in the SMILES, hydrogens last, from a machine-learned potential, ±0.4 kJ/mol)

CCOCC(C)(C)c1ncnc2ccccc12

| conformer | shape | relative energy (kJ/mol) |
| --- | --- | --- |
| 1 | C1-C2-O3-C4 179°; C2-O3-C4-C5 -178°; O3-C4-C5-C6 -69°; C4-C5-C8-N9 -122° | 0.0 |
| 2 | C1-C2-O3-C4 -180°; C2-O3-C4-C5 -176°; O3-C4-C5-C6 -53°; C4-C5-C8-N9 -116° | 1.5 |
| 3 | C1-C2-O3-C4 -72°; C2-O3-C4-C5 -170°; O3-C4-C5-C6 61°; C4-C5-C8-N9 0° | 1.9 |
| 4 | C1-C2-O3-C4 81°; C2-O3-C4-C5 -172°; O3-C4-C5-C6 175°; C4-C5-C8-N9 -122° | 4.3 |

CCOCC(C)(C)c1nnno1

| conformer | shape | relative energy (kJ/mol) |
| --- | --- | --- |
| 1 | C1-C2-O3-C4 180°; C2-O3-C4-C5 172°; O3-C4-C5-C6 -178°; C4-C5-C8-N9 -56° | 0.0 |
| 2 | C1-C2-O3-C4 179°; C2-O3-C4-C5 -176°; O3-C4-C5-C6 -62°; C4-C5-C8-N9 71° | 0.0 |
| 3 | C1-C2-O3-C4 180°; C2-O3-C4-C5 180°; O3-C4-C5-C6 -61°; C4-C5-C8-N9 0° | 0.3 |
| 4 | C1-C2-O3-C4 -178°; C2-O3-C4-C5 -179°; O3-C4-C5-C6 -59°; C4-C5-C8-N9 127° | 2.3 |
| 5 | C1-C2-O3-C4 75°; C2-O3-C4-C5 -179°; O3-C4-C5-C6 -62°; C4-C5-C8-N9 -132° | 3.9 |

CCOCC(C)(C)n1nnc(N)c1B(O)OC(F)F

| conformer | shape | relative energy (kJ/mol) |
| --- | --- | --- |
| 1 | C1-C2-O3-C4 70°; C2-O3-C4-C5 165°; O3-C4-C5-C6 62°; C4-C5-N8-N9 122°; N10-C11-N12-H33 -59° | 0.0 |
| 2 | C1-C2-O3-C4 71°; C2-O3-C4-C5 170°; O3-C4-C5-C6 -62°; C4-C5-N8-N9 1°; N10-C11-N12-H33 -160°; hydrogen bond N12-H···O15 2.16 Å | 18.0 |
| 3 | C1-C2-O3-C4 78°; C2-O3-C4-C5 -168°; O3-C4-C5-C6 -179°; C4-C5-N8-N9 -123°; N10-C11-N12-H33 156°; hydrogen bond N12-H···O15 2.18 Å | 19.1 |
| 4 | C1-C2-O3-C4 -73°; C2-O3-C4-C5 -173°; O3-C4-C5-C6 175°; C4-C5-N8-N9 -134°; N10-C11-N12-H33 -11° | 20.9 |
| 5 | C1-C2-O3-C4 -66°; C2-O3-C4-C5 -69°; O3-C4-C5-C6 102°; C4-C5-N8-N9 148°; N10-C11-N12-H33 12° | 23.2 |